# Bond dissociation enthalpies of CCc1cc(C(C)C)cc(C(N)=O)n1, calculated (isolated molecules, 298.15 K, ±2 kJ/mol)

{"bond": "C-C", "radicals_formed": "[CH3] + [CH2]c1cc(C(C)C)cc(C(N)=O)n1", "bond_dissociation_enthalpy_kj_per_mol": 331.2}
{"bond": "C-C", "radicals_formed": "[CH2]C + CC(C)c1c[c]nc(C(N)=O)c1", "bond_dissociation_enthalpy_kj_per_mol": 416.9}
{"bond": "C-C", "radicals_formed": "CCc1c[c]cc(C(N)=O)n1 + C[CH]C", "bond_dissociation_enthalpy_kj_per_mol": 424.7}
{"bond": "C-C", "radicals_formed": "C[CH]c1cc(CC)nc(C(N)=O)c1 + [CH3]", "bond_dissociation_enthalpy_kj_per_mol": 323.2}
{"bond": "C-C", "radicals_formed": "CCc1cc(C(C)C)c[c]n1 + N[C]=O", "bond_dissociation_enthalpy_kj_per_mol": 418.4}
{"bond": "C-N", "radicals_formed": "CCc1cc(C(C)C)cc([C]=O)n1 + [NH2]", "bond_dissociation_enthalpy_kj_per_mol": 438.2}
{"bond": "C-H", "radicals_formed": "[CH2]Cc1cc(C(C)C)cc(C(N)=O)n1 + [H]", "bond_dissociation_enthalpy_kj_per_mol": 426.1}
{"bond": "C-H", "radicals_formed": "C[CH]c1cc(C(C)C)cc(C(N)=O)n1 + [H]", "bond_dissociation_enthalpy_kj_per_mol": 369.7}
{"bond": "C-H", "radicals_formed": "CCc1[c]c(C(C)C)cc(C(N)=O)n1 + [H]", "bond_dissociation_enthalpy_kj_per_mol": 471.9}
{"bond": "C-H", "radicals_formed": "CCc1cc([C](C)C)cc(C(N)=O)n1 + [H]", "bond_dissociation_enthalpy_kj_per_mol": 362.5}
{"bond": "C-H", "radicals_formed": "[CH2]C(C)c1cc(CC)nc(C(N)=O)c1 + [H]", "bond_dissociation_enthalpy_kj_per_mol": 426.0}
{"bond": "C-H", "radicals_formed": "CCc1cc(C(C)C)[c]c(C(N)=O)n1 + [H]", "bond_dissociation_enthalpy_kj_per_mol": 481.6}
{"bond": "N-H", "radicals_formed": "CCc1cc(C(C)C)cc(C([NH])=O)n1 + [H]", "bond_dissociation_enthalpy_kj_per_mol": 484.9}